**Computed bond lengths and angles of CC[C@@H]1C[C@@H]1c1ccc(C#N)cc1 (gas phase, atoms numbered as in the SMILES, hydrogens last)**

| bond | length (Å) |
| --- | --- |
| C1-C2 | 1.523 |
| C2-C3 | 1.505 |
| C3-C4 | 1.497 |
| C4-C5 | 1.505 |
| C5-C6 | 1.484 |
| C6:C7 | 1.396 |
| C7:C8 | 1.388 |
| C8:C9 | 1.394 |
| C9-C10 | 1.434 |
| C10#N11 | 1.158 |
| C9:C12 | 1.397 |
| C12:C13 | 1.385 |
| C5-C3 | 1.522 |
| C13:C6 | 1.400 |
| C1-H14 | 1.089 |
| C1-H15 | 1.090 |
| C1-H16 | 1.090 |
| C2-H17 | 1.091 |
| C2-H18 | 1.092 |
| C3-H19 | 1.083 |
| C4-H20 | 1.079 |
| C4-H21 | 1.080 |
| C5-H22 | 1.082 |
| C7-H23 | 1.080 |
| C8-H24 | 1.080 |
| C12-H25 | 1.080 |
| C13-H26 | 1.082 |

| angle | value (degrees) |
| --- | --- |
| C1-C2-C3 | 112.1 |
| C2-C3-C4 | 120.8 |
| C2-C3-C5 | 120.8 |
| C4-C3-C5 | 59.8 |
| C3-C4-C5 | 60.9 |
| C4-C5-C6 | 123.5 |
| C4-C5-C3 | 59.3 |
| C6-C5-C3 | 121.3 |
| C5-C6-C7 | 123.5 |
| C5-C6-C13 | 118.3 |
| C7-C6-C13 | 118.2 |
| C6-C7-C8 | 121.1 |
| C7-C8-C9 | 119.9 |
| C8-C9-C10 | 120.0 |